Conformers of CC(=O)N[C@]1(/C(Cl)=C(/N)[C@H]2C[C@H](F)C[C@@H](Cl)C2)CC[C@H](C)C1, calculated (gas phase, atoms numbered as in the SMILES, hydrogens last, ±0.1 kcal/mol)

conformer: shape | energy above the lowest (kcal/mol)
1: C1-C2-N4-C5 -172°; C2-N4-C5-C6 61°; N4-C5-C6-Cl7 68°; C6-C8-N9-H27 -150°; C6-C8-C10-C11 122°; C8 on C10 equatorial; F13 on C12 axial; Cl16 on C15 equatorial | 0.00
2: C1-C2-N4-C5 177°; C2-N4-C5-C6 59°; N4-C5-C6-Cl7 -129°; C6-C8-N9-H27 151°; C6-C8-C10-C11 125° | 7.08
3: C1-C2-N4-C5 174°; C2-N4-C5-C6 61°; N4-C5-C6-Cl7 -128°; C6-C8-N9-H27 153°; C6-C8-C10-C11 124° | 7.42
4: C1-C2-N4-C5 -170°; C2-N4-C5-C6 64°; N4-C5-C6-Cl7 71°; C6-C8-N9-H27 149°; C6-C8-C10-C11 122° | 7.58